Geometry, calculated (isolated molecules, Å, at the energy minimum)

**CO/C=C\[C@H]1C[C@H]1c1cccs1, C10H12OS**

Rotational constants (GHz): 1.532, 0.428, 0.378

24
CO/C=C\[C@H]1C[C@H]1c1cccs1
H 1.9482 -1.3265 -0.9465
O 0.8376 2.6987 1.2564
C 0.6137 1.3996 1.6007
H -1.8077 -4.3431 -0.4173
H -3.8447 -2.6923 -0.2716
H 1.0710 1.6343 -1.0281
S -2.4177 -0.8502 -0.9952
H 1.4039 3.3839 3.1297
C -1.7616 -3.2901 -0.6481
C -0.7808 -1.2842 -1.3145
H 0.4144 1.2146 2.6496
C 1.6507 -0.4484 -1.5010
H 0.8943 4.5963 1.9370
H -0.3221 3.5775 2.7344
H 0.4551 -0.5892 1.0639
C 0.1857 -0.2589 -1.7542
H -0.0752 0.2536 -2.6704
C -0.5840 -2.6177 -1.0798
H 0.3708 -3.1007 -1.2223
C 0.6447 0.4127 0.7043
C 0.9053 0.6102 -0.7292
H 2.3424 -0.1328 -2.2667
C -2.8363 -2.4536 -0.5635
C 0.6922 3.6064 2.3325

**COC[C@H]1C[C@H]1/C=C/B(O)O, C7H13BO3**

Rotational constants (GHz): 1.475, 0.539, 0.436

24
COC[C@H]1C[C@H]1/C=C/B(O)O
H 1.7986 -1.9907 -1.1884
H -2.2575 2.8019 2.2669
H 0.6136 -0.7161 -2.9849
H 0.0708 0.4777 -1.8033
H -2.7238 -1.6957 -2.1775
H 0.4656 -0.3657 2.8851
C 0.4683 0.3859 0.9430
O -1.5917 2.2596 1.8398
O -1.5555 1.3433 3.9880
C 0.3204 -0.5819 -1.9356
B -1.0689 1.3433 2.7060
H -1.6810 -1.1420 -3.5063
H 3.5031 -0.2667 -0.5709
H 1.9112 -1.2110 1.1025
H 0.0367 1.1167 0.2668
C 1.4472 -0.9794 -1.0379
H 2.3108 1.0542 -0.9632
C 1.5043 -0.4990 0.3978
C 0.0283 0.3671 2.2107
H -2.2107 0.0042 -2.2536
C 2.4697 0.0351 -0.6394
H -1.1512 0.6748 4.5398
O -0.8013 -1.3850 -1.6446
C -1.9069 -1.0306 -2.4409

**COC[C@H]1C[C@H]1/C=C\B(O)O, C7H13BO3**

Rotational constants (GHz): 1.338, 0.851, 0.616

24
COC[C@H]1C[C@H]1/C=C\B(O)O
C 0.9733 1.4187 -0.0307
C 0.5671 -1.5208 -0.4981
H 1.8276 1.6232 -0.6696
C 1.0327 -1.0475 0.8374
O -2.1526 3.0294 0.9928
H 1.0011 -0.9089 -1.2965
H -1.0108 -0.9813 -2.5419
H 0.6372 -1.6099 1.6723
H -1.1279 -2.7044 -2.1086
C -1.3853 -1.6889 -1.7975
H -2.9561 2.8022 1.4664
C 1.2019 0.4401 1.0698
C -0.1716 2.0870 -0.2349
H -2.4645 -1.5976 -1.7222
H -0.1652 2.8316 -1.0250
H 2.9391 -0.6848 1.9168
H 3.0187 -0.3778 0.1227
O -2.0188 0.6928 0.9065
H 0.9004 0.7749 2.0529
H -1.5555 -0.0492 0.4864
H 0.8464 -2.5649 -0.6759
O -0.8481 -1.4047 -0.5225
B -1.4914 1.9036 0.5914
C 2.4022 -0.4629 1.0079